Proton affinities of CN=CCc1ccncc1, computed (isolated molecules, 298.15 K, machine-learned potential, ±2 kJ/mol):

ion formed: atom; proton affinity (kJ/mol)
- CN=CCc1cc[nH+]cc1: N; 959.6
- C[NH+]=CCc1ccncc1: N; 936.0